# Calculated electron affinities of radicals (isolated molecules, 298.15 K, machine-learned potential, ±2 kJ/mol)

radical,anion,electron affinity (kJ/mol)
[CH2]C(=O)NC1NCCO1,[CH2-]C(=O)NC1NCCO1,186.4
CC(=O)[N]C1NCCO1,CC(=O)[N-]C1NCCO1,285.1
CC(=O)NC1[N]CCO1,CC(=O)NC1[N-]CCO1,181.1
O=C[C]1CCCCCC1,O=C[C-]1CCCCCC1,150.0
O=C([N]C1CC2CCCC2C1)c1cccc(F)c1,O=C([N-]C1CC2CCCC2C1)c1cccc(F)c1,299.5